Effects of one substituent (computed, isolated molecules):

**Length of the C-O bond**

substituent,molecule,length of the C-O bond (Å)
methylsulfonyl,CS(=O)(=O)N1CCCO1,1.436
carboxy,O=C(O)N1CCCO1,1.440
fluoro,FN1CCCO1,1.457
propargyl,C#CCN1CCCO1,1.420
propynyl,CC#CN1CCCO1,1.436
methoxy,CON1CCCO1,1.445
methylthio,CSN1CCCO1,1.438
fluoromethyl,FCN1CCCO1,1.442
acetyl,CC(=O)N1CCCO1,1.431
amino,NN1CCCO1,1.417
4-cyanophenyl,N#Cc1ccc(N2CCCO2)cc1,1.446
2-oxopropyl,CC(=O)CN1CCCO1,1.421
dimethylphosphino,CP(C)N1CCCO1,1.418
vinyl,C=CN1CCCO1,1.437
hydroxy,ON1CCCO1,1.446
acetamido,CC(=O)NN1CCCO1,1.418
4-fluorophenyl,Fc1ccc(N2CCCO2)cc1,1.446
dimethylamino,CN(C)N1CCCO1,1.417
chloromethyl,ClCN1CCCO1,1.426
dihydroxyboryl,OB(O)N1CCCO1,1.433

**Length of the N:N bond**

substituent,molecule,length of the N:N bond (Å)
H,c1cnnc(C2CC2)c1,1.331
acetoxy,CC(=O)Oc1ccc(C2CC2)nn1,1.335
chloro,Clc1ccc(C2CC2)nn1,1.335
hydroxy,Oc1ccc(C2CC2)nn1,1.337
methylthio,CSc1ccc(C2CC2)nn1,1.340
methylsulfonyl,CS(=O)(=O)c1ccc(C2CC2)nn1,1.329
tert-butyl,CC(C)(C)c1ccc(C2CC2)nn1,1.327
methyl,Cc1ccc(C2CC2)nn1,1.332
formyl,O=Cc1ccc(C2CC2)nn1,1.327
hydroxymethyl,OCc1ccc(C2CC2)nn1,1.335
methoxy,COc1ccc(C2CC2)nn1,1.344
benzyl,c1ccc(Cc2ccc(C3CC3)nn2)cc1,1.335
bromo,Brc1ccc(C2CC2)nn1,1.336
carboxy,O=C(O)c1ccc(C2CC2)nn1,1.326
dimethylamino,CN(C)c1ccc(C2CC2)nn1,1.332
acetamido,CC(=O)Nc1ccc(C2CC2)nn1,1.327
acetyl,CC(=O)c1ccc(C2CC2)nn1,1.328
methoxycarbonyl,COC(=O)c1ccc(C2CC2)nn1,1.327
carbamoyl,NC(=O)c1ccc(C2CC2)nn1,1.328
ethynyl,C#Cc1ccc(C2CC2)nn1,1.326

**Length of the S-S bond**

substituent,molecule,length of the S-S bond (Å)
methylthio,CSCSSCOc1ccccc1,2.034
phenoxy,c1ccc(OCSSCOc2ccccc2)cc1,2.036
4-chlorophenyl,Clc1ccc(CSSCOc2ccccc2)cc1,2.028
2-thienyl,c1ccc(OCSSCc2cccs2)cc1,2.026
silyl,[SiH3]CSSCOc1ccccc1,2.031
hydroxymethyl,OCCSSCOc1ccccc1,2.038
H,CSSCOc1ccccc1,2.031